# Electron affinities of radicals, computed (isolated molecules, 298.15 K, machine-learned potential, ±0.5 kcal/mol)

radical	anion	electron affinity (kcal/mol)
NCCC=CCC[O]	NCCC=CCC[O-]	51.8
[CH2]C(=O)OCNCO	[CH2-]C(=O)OCNCO	52.6
CC(=O)OCNC[O]	CC(=O)OCNC[O-]	53.1